Deprotonation enthalpies (calculated, isolated molecules, 298.15 K, machine-learned potential, ±0.6 kcal/mol)

C=C(COC=CCO)c1ccc(N)cc1

{"ion_formed": "C=C(COC=CCO)c1ccc([NH-])cc1", "atom": "N", "deprotonation_enthalpy_kcal_per_mol": 356.3}
{"ion_formed": "C=C(COC=CC[O-])c1ccc(N)cc1", "atom": "O", "deprotonation_enthalpy_kcal_per_mol": 375.3}

Nc1csc(-c2ccccc2)n1

{"ion_formed": "[NH-]c1csc(-c2ccccc2)n1", "atom": "N", "deprotonation_enthalpy_kcal_per_mol": 363.3}